Bond strengths (calculated, isolated molecules, 298.15 K, some bonds left out, ±0.5 kcal/mol):

Sc1cccnc1Br:

bond	radicals formed	bond dissociation enthalpy (kcal/mol)
C-Br	Sc1[c]nccc1 + bromine atom, [Br]	77.3
S-H	[S]c1cccnc1Br + hydrogen atom, [H]	83.2
C-S	sulfanyl radical, [SH] + Brc1[c]cccn1	89.0
C-H	Sc1cc[c]nc1Br + hydrogen atom, [H]	109.0
C-H	Sc1[c]ccnc1Br + hydrogen atom, [H]	112.8
C-H	Sc1c[c]cnc1Br + hydrogen atom, [H]	114.0

C=CCCC(=O)C=CO:

bond	radicals formed	bond dissociation enthalpy (kcal/mol)
C-C	allyl radical, [CH2]C=C + [CH2]C(=O)C=CO	69.1
C-H	C=C[CH]CC(=O)C=CO + hydrogen atom, [H]	85.8
C-C	[CH2]CC=C + O=[C]C=CO	88.5
C-H	C=CC[CH]C(=O)C=CO + hydrogen atom, [H]	91.8
O-H	C=CCCC(=O)C=C[O] + hydrogen atom, [H]	94.4
C-C	vinyl radical, [CH]=C + [CH2]CC(=O)C=CO	100.3
C-C	C=CCC[C]=O + [CH]=CO	107.5
C-H	C=[C]CCC(=O)C=CO + hydrogen atom, [H]	107.9
C-H	[CH]=CCCC(=O)C=CO + hydrogen atom, [H]	110.7
C-H	C=CCCC(=O)[C]=CO + hydrogen atom, [H]	116.2
C-O	[CH]=CC(=O)CCC=C + hydroxyl radical, [OH]	119.7

N#CCNC(=O)C(Cl)Cc1ccccc1:

bond	radicals formed	bond dissociation enthalpy (kcal/mol)
C-C	N#CCNC(=O)[CH]Cl + benzyl radical, [CH2]c1ccccc1	74.0
C-Cl	N#CCNC(=O)[CH]Cc1ccccc1 + chlorine atom, [Cl]	79.9
C-H	N#C[CH]NC(=O)C(Cl)Cc1ccccc1 + hydrogen atom, [H]	85.8
C-C	N#CCN[C]=O + Cl[CH]Cc1ccccc1	88.6
C-N	[CH2]C#N + [NH]C(=O)C(Cl)Cc1ccccc1	89.4
C-H	N#CCNC(=O)C(Cl)[CH]c1ccccc1 + hydrogen atom, [H]	91.4
C-H	N#CCNC(=O)[C](Cl)Cc1ccccc1 + hydrogen atom, [H]	91.8
C-N	N#CC[NH] + O=[C]C(Cl)Cc1ccccc1	100.9
C-C	[CH2]C(Cl)C(=O)NCC#N + phenyl radical, [c]1ccccc1	106.2
C-C	[C]#N + [CH2]NC(=O)C(Cl)Cc1ccccc1	110.5
N-H	N#CC[N]C(=O)C(Cl)Cc1ccccc1 + hydrogen atom, [H]	112.0
C-H	N#CCNC(=O)C(Cl)Cc1c[c]ccc1 + hydrogen atom, [H]	112.6
C-H	N#CCNC(=O)C(Cl)Cc1[c]cccc1 + hydrogen atom, [H]	112.8
C-H	N#CCNC(=O)C(Cl)Cc1cc[c]cc1 + hydrogen atom, [H]	112.9